Reaction energies, computed (gas phase, 298.15 K, from a machine-learned potential, ±1 kcal/mol):

| reaction | heat of reaction (kcal/mol) |
| --- | --- |
| CC(=O)Nc1cc(C)cc(Cc2ccccc2)c1 + ClCl -> CC(=O)Nc1cc(C)cc(Cc2ccccc2)c1Cl + Cl | -30.7 |
| CC(=O)Nc1cc(C)cc(Cc2ccccc2)c1 + C -> CC(=O)Nc1cc(C)cc(C)c1 + Cc1ccccc1 | 3.0 |
| CC(=O)Nc1cc(C)cc(Cc2ccccc2)c1 + ClCl -> CC(=O)Nc1cc(CCl)cc(Cc2ccccc2)c1 + Cl | -27.3 |
| CC(=O)Nc1cc(C)cc(Cc2ccccc2)c1 + O[N+](=O)[O-] -> CC(=O)Nc1cc(Cc2ccccc2)cc(C)c1[N+](=O)[O-] + O | -28.9 |
| CC(=O)Nc1cc(C)cc(Cc2ccccc2)c1 + ClCl -> Cc1cc(Cc2ccccc2)cc(NC(=O)CCl)c1 + Cl | -27.1 |
| CC(=O)Nc1cc(C)cc(Cc2ccccc2)c1 + ClCl -> CC(=O)Nc1cc(C)cc(Cc2ccccc2Cl)c1 + Cl | -30.0 |
| CC(=O)Nc1cc(C)cc(Cc2ccccc2)c1 + O -> CC(=O)O + Cc1cc(N)cc(Cc2ccccc2)c1 | 1.6 |
| CC(=O)Nc1cc(C)cc(Cc2ccccc2)c1 + O[N+](=O)[O-] -> CC(=O)Nc1cc(C)c([N+](=O)[O-])c(Cc2ccccc2)c1 + O | -28.3 |